# Geometry and vibrations, computed (gas phase, Å, at the energy minimum)

## N#CCOC(=O)O, C3H3NO3

Harmonic vibrations (cm^-1): 62, 90, 243, 302, 347, 478, 558, 598, 699, 804, 900, 941, 1049, 1132, 1225, 1319, 1393, 1446, 1482, 1836, 2305, 3102, 3166, 3816
Zero-point energy: 41.9 kcal/mol
Entropy at 298.15 K (vibrations below 60 cm^-1 counted as 60): 344.2 J/(mol K)
Rotational constants (GHz): 6.142, 1.705, 1.587

10
N#CCOC(=O)O
N 1.6811 -1.7252 1.5526
C 1.4358 -0.8025 0.9024
C 1.1537 0.3701 0.0657
O 0.1251 0.0980 -0.8793
C -1.1091 0.1356 -0.3568
O -1.3786 0.4010 0.7804
O -1.9723 -0.1644 -1.3240
H 2.0331 0.6150 -0.5206
H 0.8787 1.2068 0.7027
H -2.8476 -0.1343 -0.9231

## O=c1ccn(CF)cc1, C6H6FNO

Harmonic vibrations (cm^-1): 75, 84, 166, 351, 380, 416, 455, 469, 554, 650, 727, 798, 808, 833, 858, 966, 971, 1017, 1039, 1040, 1148, 1204, 1266, 1278, 1288, 1410, 1428, 1451, 1507, 1525, 1610, 1677, 1717, 3091, 3157, 3203, 3204, 3225, 3227
Zero-point energy: 71.9 kcal/mol
Entropy at 298.15 K (vibrations below 60 cm^-1 counted as 60): 363.3 J/(mol K)
Rotational constants (GHz): 4.567, 0.996, 0.877

15
O=c1ccn(CF)cc1
O 0.0868 -2.1584 -2.5568
C 0.0641 -1.3552 -1.6309
C -1.0173 -0.3933 -1.4358
C -1.0070 0.4775 -0.4066
N 0.0250 0.5241 0.5026
C -0.0615 1.3708 1.6396
F -0.7213 0.7428 2.6789
C 1.0610 -0.3735 0.3816
C 1.1173 -1.2717 -0.6223
H -1.8362 -0.3913 -2.1385
H -1.7988 1.1926 -0.2368
H -0.6241 2.2658 1.3884
H 0.9370 1.6198 1.9887
H 1.8227 -0.2987 1.1440
H 1.9523 -1.9512 -0.6959

## N#Cc1ccc(CSSC[N+](=O)[O-])cc1, C9H8N2O2S2

Harmonic vibrations (cm^-1): 22, 41, 52, 59, 82, 106, 117, 162, 192, 220, 267, 305, 341, 409, 416, 466, 487, 524, 548, 559, 604, 651, 671, 710, 726, 750, 798, 840, 852, 865, 905, 924, 930, 979, 997, 1040, 1124, 1158, 1199, 1201, 1220, 1232, 1269, 1282, 1320, 1348, 1399, 1434, 1443, 1480, 1547, 1610, 1615, 1660, 2281, 3060, 3104, 3141, 3183, 3185, 3194, 3210, 3212
Zero-point energy: 101.1 kcal/mol
Entropy at 298.15 K (vibrations below 60 cm^-1 counted as 60): 515.0 J/(mol K)
Rotational constants (GHz): 0.791, 0.310, 0.264

23
N#Cc1ccc(CSSC[N+](=O)[O-])cc1
N -3.8467 2.6726 2.4111
C -2.8958 2.3033 1.8626
C -1.7162 1.8501 1.1835
C -0.9625 0.8068 1.7177
C 0.1802 0.3767 1.0556
C 0.5783 0.9793 -0.1354
C 1.7921 0.4827 -0.8528
S 1.4041 -0.4009 -2.4138
S -0.1799 -1.5807 -1.9679
C 0.5666 -3.0731 -1.2904
N 0.8497 -2.8988 0.1668
O -0.0613 -3.1202 0.9450
O 1.9645 -2.4977 0.4735
C -0.1858 2.0217 -0.6642
C -1.3255 2.4607 -0.0123
H -1.2724 0.3363 2.6390
H 0.7659 -0.4334 1.4702
H 2.4189 1.3064 -1.1983
H 2.3843 -0.1739 -0.2220
H -0.1610 -3.8749 -1.3732
H 1.5071 -3.2956 -1.7814
H 0.1114 2.4834 -1.5964
H -1.9160 3.2694 -0.4171

## COC(=O)c1cc([Si](C)(C)C)cnc1CO, C11H17NO3Si

Harmonic vibrations (cm^-1): 15, 26, 55, 75, 99, 122, 148, 156, 160, 164, 172, 176, 183, 190, 192, 221, 229, 292, 327, 330, 362, 372, 400, 413, 475, 529, 587, 634, 674, 678, 705, 705, 723, 727, 771, 774, 794, 812, 861, 864, 868, 914, 945, 989, 1016, 1029, 1098, 1132, 1162, 1186, 1217, 1233, 1252, 1272, 1289, 1291, 1291, 1299, 1324, 1336, 1397, 1457, 1458, 1459, 1461, 1470, 1471, 1477, 1480, 1488, 1496, 1504, 1509, 1594, 1630, 1780, 3027, 3027, 3028, 3042, 3067, 3072, 3108, 3110, 3111, 3114, 3115, 3115, 3150, 3167, 3182, 3189, 3690
Zero-point energy: 166.9 kcal/mol
Entropy at 298.15 K (vibrations below 60 cm^-1 counted as 60): 585.7 J/(mol K)
Rotational constants (GHz): 0.618, 0.302, 0.217

33
COC(=O)c1cc([Si](C)(C)C)cnc1CO
C -3.6694 -0.4267 2.6972
O -2.5183 -0.3000 1.8548
C -2.6178 0.6688 0.9289
O -3.5927 1.3707 0.8170
C -1.4018 0.7606 0.0819
C -0.3241 -0.0915 0.2948
C 0.8244 -0.0150 -0.4986
Si 2.2853 -1.1586 -0.2127
C 3.6269 -0.7575 -1.4437
C 2.8993 -0.9001 1.5305
C 1.7083 -2.9204 -0.4253
C 0.8008 0.9586 -1.4941
N -0.2227 1.7894 -1.7189
C -1.3108 1.7069 -0.9557
C -2.3994 2.6982 -1.3058
O -2.0285 3.5128 -2.3869
H -4.5475 -0.6635 2.1026
H -3.8448 0.4994 3.2379
H -3.4388 -1.2344 3.3818
H -0.3958 -0.8184 1.0929
H 4.4856 -1.4122 -1.2865
H 3.2873 -0.9003 -2.4704
H 3.9738 0.2715 -1.3412
H 3.7227 -1.5790 1.7575
H 2.1081 -1.0822 2.2596
H 3.2546 0.1210 1.6731
H 0.8822 -3.1494 0.2495
H 1.3659 -3.1021 -1.4445
H 2.5163 -3.6216 -0.2102
H 1.6479 1.0892 -2.1569
H -2.6199 3.3094 -0.4288
H -3.3161 2.1532 -1.5388
H -1.1411 3.2232 -2.6410

## CC(=O)NN1CC[C@@H](C(C)=O)C1, C8H14N2O2

Harmonic vibrations (cm^-1): 26, 44, 61, 90, 103, 115, 157, 178, 219, 288, 336, 372, 407, 436, 448, 511, 558, 588, 614, 659, 707, 824, 854, 890, 948, 957, 961, 980, 996, 1012, 1033, 1058, 1119, 1133, 1164, 1184, 1198, 1230, 1253, 1270, 1300, 1310, 1325, 1365, 1385, 1391, 1406, 1415, 1473, 1479, 1485, 1492, 1497, 1510, 1518, 1525, 1741, 1770, 3023, 3040, 3041, 3055, 3058, 3075, 3098, 3111, 3115, 3135, 3142, 3151, 3163, 3644
Zero-point energy: 139.0 kcal/mol
Entropy at 298.15 K (vibrations below 60 cm^-1 counted as 60): 475.6 J/(mol K)
Rotational constants (GHz): 1.993, 0.519, 0.461

26
CC(=O)NN1CC[C@@H](C(C)=O)C1
C -1.0454 2.2759 -2.9941
C -0.6090 1.5693 -1.7357
O 0.4990 1.7152 -1.2477
N -1.5408 0.7404 -1.1901
N -1.3273 0.0074 -0.0282
C -1.2059 0.8524 1.1751
C -0.3358 0.0210 2.1000
C 0.6822 -0.5743 1.1346
C 1.4330 -1.7741 1.6634
C 2.4861 -2.3526 0.7527
O 1.1912 -2.2573 2.7481
C -0.1713 -0.9134 -0.0974
H -2.0963 2.1214 -3.2286
H -0.8544 3.3390 -2.8732
H -0.4386 1.9182 -3.8231
H -2.4331 0.6189 -1.6330
H -2.1965 1.0557 1.5789
H -0.7135 1.7967 0.9331
H 0.1248 0.6135 2.8865
H -0.9067 -0.7800 2.5684
H 1.4033 0.1898 0.8347
H 2.0193 -2.7101 -0.1665
H 3.1999 -1.5798 0.4680
H 2.9957 -3.1733 1.2471
H 0.3756 -0.7772 -1.0271
H -0.5354 -1.9427 -0.0459

## COC[C@@H](OC(F)(F)F)c1ccccc1, C10H11F3O2

Harmonic vibrations (cm^-1): 28, 30, 50, 64, 77, 98, 168, 198, 220, 237, 292, 307, 326, 409, 449, 465, 500, 559, 612, 619, 631, 662, 694, 711, 774, 849, 861, 865, 932, 986, 990, 1009, 1016, 1019, 1049, 1086, 1109, 1127, 1174, 1180, 1189, 1191, 1199, 1220, 1239, 1262, 1290, 1306, 1318, 1338, 1361, 1413, 1433, 1481, 1490, 1501, 1504, 1520, 1535, 1636, 1656, 2985, 2999, 3028, 3056, 3086, 3149, 3173, 3184, 3192, 3201, 3210
Zero-point energy: 125.5 kcal/mol
Entropy at 298.15 K (vibrations below 60 cm^-1 counted as 60): 503.0 J/(mol K)
Rotational constants (GHz): 0.711, 0.446, 0.323

26
COC[C@@H](OC(F)(F)F)c1ccccc1
C 0.2649 2.4299 -3.0539
O 0.8807 1.7615 -1.9762
C -0.0230 0.9187 -1.3148
C 0.6598 0.3096 -0.1119
O 0.8704 1.3932 0.8186
C 1.9912 1.3179 1.5436
F 2.0909 0.1707 2.2267
F 3.0953 1.4071 0.7946
F 1.9954 2.3181 2.4072
C -0.1902 -0.7717 0.4985
C -1.3163 -0.4448 1.2514
C -2.1313 -1.4493 1.7594
C -1.8282 -2.7854 1.5170
C -0.7040 -3.1149 0.7690
C 0.1129 -2.1092 0.2630
H -0.5716 3.0432 -2.7072
H -0.1053 1.7191 -3.7991
H 1.0147 3.0692 -3.5089
H -0.9068 1.4745 -0.9767
H -0.3610 0.1091 -1.9728
H 1.6266 -0.0884 -0.4216
H -1.5415 0.5935 1.4532
H -3.0008 -1.1899 2.3464
H -2.4614 -3.5651 1.9156
H -0.4567 -4.1511 0.5877
H 0.9956 -2.3656 -0.3088